Conformers (computed, gas phase, atoms numbered as in the SMILES, hydrogens last, ±0.4 kJ/mol)

**N#C[C@H]1CSCC[C@@]1(F)OCc1ncno1**

conformer: shape | relative energy (kJ/mol)
1: C7-C8-O10-C11 -62°; C8-O10-C11-C12 96°; O10-C11-C12-N13 -118°; C2 on C3 equatorial; F9 on C8 equatorial; O10 on C8 axial | 0.0
2: C7-C8-O10-C11 -70°; C8-O10-C11-C12 116°; O10-C11-C12-N13 -66°; C2 on C3 equatorial; F9 on C8 equatorial; O10 on C8 axial | 3.4
3: C7-C8-O10-C11 -70°; C8-O10-C11-C12 119°; O10-C11-C12-N13 -57°; C2 on C3 equatorial; F9 on C8 equatorial; O10 on C8 axial | 3.7
4: C7-C8-O10-C11 -53°; C8-O10-C11-C12 -164°; O10-C11-C12-N13 -122°; C2 on C3 axial; F9 on C8 axial; O10 on C8 equatorial | 7.3
5: C7-C8-O10-C11 -70°; C8-O10-C11-C12 -111°; O10-C11-C12-N13 111°; C2 on C3 equatorial; F9 on C8 equatorial; O10 on C8 axial | 12.4

**N#C[C@H]1CSCN(/C=N/[C@@H]2Cc3nocc3N2)[C@@H]1B(O)O**

1: C6-N7-C8-N9 173°; C8-N9-C10-C11 -101°; N7-C18-B19-O20 -60°; C18-B19-O20-H34 -177°; C18-B19-O21-H35 171° | 0.0
2: C6-N7-C8-N9 -10°; C8-N9-C10-C11 -121°; N7-C18-B19-O20 -159°; C18-B19-O20-H34 -176°; C18-B19-O21-H35 177° | 9.5
3: C6-N7-C8-N9 11°; C8-N9-C10-C11 -119°; N7-C18-B19-O20 -101°; C18-B19-O20-H34 -175°; C18-B19-O21-H35 -179° | 13.4